Distorted molecules, calculated positions (Å) and forces (eV/Å, ±0.009). Atoms in the order of the SMILES, hydrogens last

C=C[C@H](OC/C=C\C(C)=O)C(=O)O

Energy above the relaxed shape: 0.325 eV

C1: at (2.570, 2.620, -1.544); force (-0.050, 0.736, -1.230)
C2: at (2.931, 1.765, -0.610); force (1.633, 0.054, 0.682)
C3: at (2.046, 0.823, 0.106); force (-1.004, -0.821, -0.551)
O4: at (0.768, 0.921, -0.434); force (-1.174, -0.139, -0.242)
C5: at (-0.118, -0.150, -0.080); force (0.521, -0.354, 0.349)
C6: at (-1.469, 0.051, -0.686); force (2.508, 3.158, -0.663)
C7: at (-2.494, -0.740, -0.626); force (-1.830, -1.055, 0.046)
C8: at (-2.498, -2.022, 0.090); force (-1.686, 0.507, -1.042)
C9: at (-3.776, -2.807, 0.021); force (0.930, -1.831, -0.727)
O10: at (-1.532, -2.417, 0.660); force (1.864, -0.869, 1.216)
C11: at (2.019, 1.113, 1.580); force (1.702, -0.533, 0.111)
O12: at (1.123, 1.548, 2.211); force (-1.229, 0.588, 0.678)
O13: at (3.222, 0.779, 2.126); force (-0.158, 0.118, 0.034)
H14: at (1.542, 2.629, -1.903); force (0.307, 0.179, 0.068)
H15: at (3.325, 3.277, -2.032); force (-0.794, -0.593, 0.530)
H16: at (3.972, 1.753, -0.273); force (-0.320, -0.056, -0.077)
H17: at (2.407, -0.215, -0.005); force (0.181, 0.210, 0.030)
H18: at (0.303, -1.102, -0.393); force (0.149, -0.169, -0.367)
H19: at (-0.190, -0.273, 1.001); force (-0.140, 0.344, 0.157)
H20: at (-1.548, 1.035, -1.224); force (-0.019, -1.084, 0.498)
H21: at (-3.404, -0.432, -1.104); force (-0.340, 0.011, -0.158)
H22: at (-3.647, -3.765, 0.576); force (-0.149, 0.737, -0.493)
H23: at (-4.017, -3.016, -1.046); force (0.189, 0.054, 0.660)
H24: at (-4.591, -2.274, 0.412); force (-1.084, 0.844, 0.610)
H25: at (3.173, 1.010, 3.064); force (-0.012, -0.037, -0.120)

FC/C=C/C=C/C=C\[C@H]1CO1

Energy above the relaxed shape: 1.384 eV

F1: at (4.642, -1.496, -2.428); force (-1.281, -0.623, 0.131)
C2: at (3.505, -2.160, -1.789); force (3.739, 5.340, 3.596)
C3: at (2.309, -1.411, -1.967); force (-2.004, 1.786, -2.644)
C4: at (1.581, -0.866, -1.003); force (-0.270, 0.388, 2.125)
C5: at (0.342, -0.077, -1.119); force (1.946, -1.426, -1.441)
C6: at (-0.358, 0.421, -0.124); force (-0.091, 0.093, 0.550)
C7: at (-1.543, 1.160, -0.302); force (-1.544, 0.737, -3.346)
C8: at (-2.422, 1.703, 0.528); force (1.619, -0.490, 1.607)
C9: at (-2.228, 1.686, 1.971); force (-1.059, 3.374, 2.050)
C10: at (-2.537, 0.611, 2.857); force (-2.803, -3.563, -0.634)
O11: at (-1.249, 0.994, 2.704); force (2.984, -0.699, -0.793)
H12: at (3.883, -2.214, -0.732); force (-0.898, 0.074, -0.737)
H13: at (3.475, -3.054, -2.130); force (-0.127, -5.930, -2.684)
H14: at (1.989, -1.183, -3.032); force (0.454, -0.578, 1.186)
H15: at (1.971, -1.024, 0.015); force (-0.363, 0.114, -0.256)
H16: at (0.039, 0.034, -2.130); force (-0.535, 0.352, -0.823)
H17: at (-0.036, 0.251, 0.844); force (0.640, -0.286, 1.837)
H18: at (-1.821, 1.317, -1.374); force (0.334, -0.261, 0.742)
H19: at (-3.250, 2.265, 0.210); force (-0.871, 0.479, -0.568)
H20: at (-2.357, 2.621, 2.570); force (-0.229, -0.075, -1.430)
H21: at (-2.966, 0.728, 3.826); force (-0.329, 0.242, 0.474)
H22: at (-2.872, -0.327, 2.295); force (0.687, 0.955, 1.056)

COc1ccc([C@](O)(C#N)CC(N)=O)cc1

Energy above the relaxed shape: 8.197 eV

C1: at (4.310, 0.208, -2.211); force (5.009, -4.895, -4.687)
O2: at (3.994, -0.319, -1.000); force (-2.434, 1.350, -1.120)
C3: at (2.678, 0.008, -0.744); force (3.749, -5.061, 7.562)
C4: at (2.343, -0.472, 0.495); force (-1.574, -3.351, 2.969)
C5: at (0.941, -0.386, 1.012); force (3.983, 0.717, -2.708)
C6: at (0.054, 0.305, 0.258); force (1.581, 0.899, -2.352)
C7: at (-1.262, 0.523, 0.788); force (-2.760, 3.822, -4.603)
O8: at (-1.836, 1.781, 0.038); force (-3.257, -2.428, 2.207)
C9: at (-1.255, 0.622, 2.148); force (-0.129, 2.182, 4.874)
N10: at (-1.254, 0.832, 3.290); force (-0.044, -0.451, -0.364)
C11: at (-2.193, -0.549, 0.473); force (5.803, -3.852, -5.733)
C12: at (-3.479, -0.509, 0.780); force (-13.498, 3.012, 4.809)
N13: at (-4.205, -1.631, 1.461); force (2.251, 5.024, -3.685)
O14: at (-4.241, 0.592, 0.725); force (3.590, -3.622, -0.724)
C15: at (0.482, 0.900, -0.999); force (-8.215, 0.103, 4.669)
C16: at (1.699, 0.649, -1.219); force (3.712, 6.621, -12.763)
H17: at (4.427, 1.191, -2.355); force (-0.808, 4.058, 0.242)
H18: at (3.894, -0.268, -3.239); force (0.122, 0.807, 2.700)
H19: at (5.453, -0.059, -2.333); force (-1.875, 0.086, 0.126)
H20: at (3.117, -1.212, 0.901); force (-1.308, 1.391, 0.176)
H21: at (0.547, -0.597, 1.939); force (0.405, -1.305, 2.215)
H22: at (-3.003, 1.595, 0.165); force (3.926, 0.544, -0.109)
H23: at (-1.745, -1.391, 1.014); force (0.002, -0.696, -0.896)
H24: at (-2.141, -0.662, -0.830); force (-0.005, -0.138, 3.672)
H25: at (-3.548, -2.303, 1.667); force (0.403, -2.289, 1.248)
H26: at (-5.145, -1.410, 1.775); force (0.718, -0.473, 0.092)
H27: at (-0.330, 1.546, -1.424); force (1.655, -0.618, -0.287)
H28: at (2.076, 1.243, -2.302); force (-1.001, -1.432, 2.470)